Computed bond lengths and angles (isolated molecules, atoms numbered as in the SMILES, hydrogens last):

**CNc1nncnc1NC[N+](=O)[O-]**

bond,length (Å)
C1-N2,1.457
N2-C3,1.379
C3:N4,1.313
N4:N5,1.353
N5:C6,1.311
C6:N7,1.354
N7:C8,1.304
C8-N9,1.383
N9-C10,1.413
C10-N11,1.526
N11=O12,1.217
N11-O13,1.217
C8:C3,1.426

angle,value (degrees)
C1-N2-C3,117.6
N2-C3-N4,119.9
N2-C3-C8,119.4
N4-C3-C8,120.7
C3-N4-N5,118.8
N4-N5-C6,117.9
N5-C6-N7,126.9
C6-N7-C8,114.9
N7-C8-N9,120.1
N7-C8-C3,120.7
N9-C8-C3,119.2
C8-N9-C10,117.8
N9-C10-N11,113.1
C10-N11-O12,118.0

**CNc1nnn(C#CN(C)S(=O)(=O)c2cc(Br)c(Br)nn2)n1**

bond,length (Å)
C1-N2,1.451
N2-C3,1.357
C3:N4,1.370
N4:N5,1.293
N5:N6,1.338
N6-C7,1.346
C7#C8,1.203
C8-N9,1.346
N9-C10,1.475
N9-S11,1.660
S11=O12,1.418
S11=O13,1.420
S11-C14,1.782
C14:C15,1.390
C15:C16,1.378
C16-Br17,1.865
C16:C18,1.404
C18-Br19,1.869
C18:N20,1.327
N20:N21,1.328
N6:N22,1.353
N22:C3,1.321
N21:C14,1.324

angle,value (degrees)
C1-N2-C3,118.5
N2-C3-N4,122.3
N2-C3-N22,124.7
N4-C3-N22,113.0
C3-N4-N5,106.4
N4-N5-N6,106.4
N5-N6-C7,122.5
N5-N6-N22,113.6
C7-N6-N22,123.8
N6-C7-C8,178.7
C7-C8-N9,178.1
C8-N9-C10,118.2
C8-N9-S11,115.3
C10-N9-S11,119.9